Enthalpies of homolysis, computed (isolated molecules, 298.15 K, some bonds left out, machine-learned potential, ±1.8 kJ/mol)

Oc1csnn1:

bond: radicals formed; enthalpy of homolysis (kJ/mol)
C-H: Oc1[c]snn1 + [H] (hydrogen atom); 503
C-O: [OH] (hydroxyl radical) + [c]1csnn1; 486
O-H: [O]c1csnn1 + [H] (hydrogen atom); 361

Oc1nccnn1:

C-O: [OH] (hydroxyl radical) + [c]1nccnn1; 496
C-H: Oc1nc[c]nn1 + [H] (hydrogen atom); 464
C-H: Oc1n[c]cnn1 + [H] (hydrogen atom); 443
O-H: [O]c1nccnn1 + [H] (hydrogen atom); 397

Oc1ncnc2c1CCCC2NCC1(F)CCCNC1:

C-F: Oc1ncnc2c1CCCC2NC[C]1CCCNC1 + [F] (fluorine atom); 489
C-O: [OH] (hydroxyl radical) + FC1(CNC2CCCc3[c]ncnc32)CCCNC1; 486
C-H: Oc1n[c]nc2c1CCCC2NCC1(F)CCCNC1 + [H] (hydrogen atom); 457
O-H: [O]c1ncnc2c1CCCC2NCC1(F)CCCNC1 + [H] (hydrogen atom); 423
C-H: Oc1ncnc2c1CCCC2NCC1(F)C[CH]CNC1 + [H] (hydrogen atom); 418
C-H: Oc1ncnc2c1CC[CH]C2NCC1(F)CCCNC1 + [H] (hydrogen atom); 418
C-H: Oc1ncnc2c1CCCC2NCC1(F)[CH]CCNC1 + [H] (hydrogen atom); 417
C-H: Oc1ncnc2c1C[CH]CC2NCC1(F)CCCNC1 + [H] (hydrogen atom); 414
N-H: Oc1ncnc2c1CCCC2NCC1(F)CCC[N]C1 + [H] (hydrogen atom); 403
N-H: Oc1ncnc2c1CCCC2[N]CC1(F)CCCNC1 + [H] (hydrogen atom); 400
C-H: Oc1ncnc2c1CCCC2NCC1(F)CC[CH]NC1 + [H] (hydrogen atom); 390
C-H: Oc1ncnc2c1CCCC2N[CH]C1(F)CCCNC1 + [H] (hydrogen atom); 384
C-H: Oc1ncnc2c1[CH]CCC2NCC1(F)CCCNC1 + [H] (hydrogen atom); 366
C-C: [CH2]NC1CCCc2c(O)ncnc21 + F[C]1CCCNC1; 355
C-N: [NH]C1CCCc2c(O)ncnc21 + [CH2]C1(F)CCCNC1; 350
C-H: Oc1ncnc2c1CCC[C]2NCC1(F)CCCNC1 + [H] (hydrogen atom); 311
C-N: Oc1ncnc2c1CCC[CH]2 + [NH]CC1(F)CCCNC1; 300

Oc1nnc(F)o1:

C-F: Oc1nn[c]o1 + [F] (fluorine atom); 547
C-O: [OH] (hydroxyl radical) + Fc1nn[c]o1; 515
O-H: [O]c1nnc(F)o1 + [H] (hydrogen atom); 339

Oc1nnc[nH]1:

C-O: [OH] (hydroxyl radical) + [c]1nnc[nH]1; 503
C-H: Oc1nn[c][nH]1 + [H] (hydrogen atom); 495
N-H: OC1=NN=C[N]1 + [H] (hydrogen atom); 393
O-H: [O]c1nnc[nH]1 + [H] (hydrogen atom); 351

Oc1nnn[nH]1:

C-O: [OH] (hydroxyl radical) + [c]1nnn[nH]1; 509
N-H: OC1=NN=N[N]1 + [H] (hydrogen atom); 429
O-H: [O]c1nnn[nH]1 + [H] (hydrogen atom); 380

Oc1nnnn1C(F)F:

C-O: [OH] (hydroxyl radical) + FC(F)n1[c]nnn1; 511
C-F: Oc1nnnn1[CH]F + [F] (fluorine atom); 497
C-H: Oc1nnnn1[C](F)F + [H] (hydrogen atom); 443
O-H: [O]c1nnnn1C(F)F + [H] (hydrogen atom); 386
C-N: OC1=NN=N[N]1 + F[CH]F; 379